Bond dissociation enthalpy by substituent (calculated, gas phase, 298.15 K, ±0.02 eV)

| substituent | molecule | product | bond dissociation enthalpy (eV) |
| --- | --- | --- | --- |
| cyclopropyl | CC(CC1CC1)OP(=O)(O)O | [CH2]C(CC1CC1)OP(=O)(O)O + [H] | 4.477 |
| trifluoromethyl | CC(CC(F)(F)F)OP(=O)(O)O | [CH2]C(CC(F)(F)F)OP(=O)(O)O + [H] | 4.482 |
| H | CC(C)OP(=O)(O)O | [CH2]C(C)OP(=O)(O)O + [H] | 4.482 |
| aminomethyl | CC(CCN)OP(=O)(O)O | [CH2]C(CCN)OP(=O)(O)O + [H] | 4.488 |
| cyano | CC(CC#N)OP(=O)(O)O | [CH2]C(CC#N)OP(=O)(O)O + [H] | 4.492 |
| methoxycarbonyl | COC(=O)CC(C)OP(=O)(O)O | [CH2]C(CC(=O)OC)OP(=O)(O)O + [H] | 4.502 |
| carboxy | CC(CC(=O)O)OP(=O)(O)O | [CH2]C(CC(=O)O)OP(=O)(O)O + [H] | 4.503 |
| acetyl | CC(=O)CC(C)OP(=O)(O)O | [CH2]C(CC(C)=O)OP(=O)(O)O + [H] | 4.506 |

| substituent | molecule | product | bond dissociation enthalpy (eV) |
| --- | --- | --- | --- |
| vinyl | C=CC(O)Cc1ccccc1 | C=C[CH]O + [CH2]c1ccccc1 | 2.602 |
| acetyl | CC(=O)C(O)Cc1ccccc1 | CC(=O)[CH]O + [CH2]c1ccccc1 | 2.603 |
| 4-fluorophenyl | OC(Cc1ccccc1)c1ccc(F)cc1 | O[CH]c1ccc(F)cc1 + [CH2]c1ccccc1 | 2.810 |
| cyano | N#CC(O)Cc1ccccc1 | N#C[CH]O + [CH2]c1ccccc1 | 2.933 |
| trimethylsilyl | C[Si](C)(C)C(O)Cc1ccccc1 | C[Si](C)(C)[CH]O + [CH2]c1ccccc1 | 3.047 |
| dimethylamino | CN(C)C(O)Cc1ccccc1 | CN(C)[CH]O + [CH2]c1ccccc1 | 3.174 |
| cyclopropyl | OC(Cc1ccccc1)C1CC1 | O[CH]C1CC1 + [CH2]c1ccccc1 | 3.238 |
| chloromethyl | OC(CCl)Cc1ccccc1 | O[CH]CCl + [CH2]c1ccccc1 | 3.238 |
| fluoromethyl | OC(CF)Cc1ccccc1 | O[CH]CF + [CH2]c1ccccc1 | 3.259 |
| methoxymethyl | COCC(O)Cc1ccccc1 | COC[CH]O + [CH2]c1ccccc1 | 3.260 |
| methyl | CC(O)Cc1ccccc1 | C[CH]O + [CH2]c1ccccc1 | 3.288 |
| ethyl | CCC(O)Cc1ccccc1 | CC[CH]O + [CH2]c1ccccc1 | 3.311 |
| difluoromethyl | OC(Cc1ccccc1)C(F)F | O[CH]C(F)F + [CH2]c1ccccc1 | 3.323 |
| cyanomethyl | N#CCC(O)Cc1ccccc1 | N#CC[CH]O + [CH2]c1ccccc1 | 3.361 |
| methoxy | COC(O)Cc1ccccc1 | CO[CH]O + [CH2]c1ccccc1 | 3.389 |
| hydroxy | OC(O)Cc1ccccc1 | O[CH]O + [CH2]c1ccccc1 | 3.474 |